## Geometry, calculated (gas phase, Å, at the energy minimum)

25
C11H9F3O2
F -3.7065 -2.7732 -1.6934
O -3.5464 -0.2058 -0.7015
C 1.7567 1.2507 2.3118
C -0.9553 0.8830 -1.0805
H 2.5003 -0.4909 -1.0506
F -1.7635 -3.2186 -0.8763
H -0.4078 -1.2550 -1.0704
H 3.7935 -1.0949 0.9633
H 0.8906 0.8417 -2.1422
H 3.3225 0.0224 3.1201
C -2.4821 -0.9791 -0.8205
C -1.2158 -0.5467 -0.9984
H 0.2524 2.3409 1.2366
C -2.8392 -2.4459 -0.7371
H 1.5457 1.7412 3.2514
C 2.2889 -0.0038 -0.1074
C 1.2928 0.9669 -0.0431
C 0.4755 1.3306 -1.2594
H 0.4666 2.4064 -1.4233
C 3.0192 -0.3437 1.0276
O -1.8663 1.7090 -0.9856
H -3.2061 0.7218 -0.7740
F -3.3999 -2.7296 0.4367
C 2.7544 0.2832 2.2386
C 1.0297 1.5893 1.1780

Structure: O=C(/C=C(\O)C(F)(F)F)Cc1ccccc1

18
C6H5F5O2
F -0.9640 -2.8426 -0.7504
C -1.0034 -0.1234 0.1209
H -2.6791 -0.8427 -0.9715
F -1.6407 -2.3556 -2.7376
C -0.9810 -1.8831 -1.6772
F 0.2854 -1.6738 -2.0576
F 2.0823 2.8878 1.6331
C 2.2286 1.5956 1.2602
H -0.5484 0.4165 2.2806
C -1.6330 -0.6225 -1.1641
H 2.8868 1.1037 1.9748
C 0.3017 0.4974 0.0652
C 0.8734 0.9395 1.2103
H -1.5509 0.1272 -1.9494
O 0.3333 0.8466 2.4118
F 2.8085 1.5798 0.0419
O -1.6253 -0.2531 1.1777
H 0.8260 0.6027 -0.8687

Structure: O=C(/C=C(\O)C(F)F)CC(F)(F)F

18
C6H7F3O2
H 0.2163 -1.5980 1.7332
H -1.8192 3.4839 -0.2972
H 2.6455 -1.7829 1.1497
H 2.2110 -2.5101 -0.4042
F 1.8056 -3.6085 1.2320
H 1.0026 1.5752 -1.0813
C -2.0181 2.4579 -0.6029
F -2.4898 2.4748 -1.8715
C 0.5225 -0.3495 0.0417
O 1.5450 0.0970 -0.4902
C -0.7187 0.4029 0.0541
H -1.5975 0.0044 0.5330
O 0.2405 2.2015 -1.1602
F -2.9821 1.9396 0.1877
C 1.8908 -2.3638 0.6245
C -0.7740 1.6116 -0.5483
C 0.5344 -1.7044 0.6941
H -0.2147 -2.3316 0.2058

Structure: O=C(/C=C(\O)C(F)F)CCF

26
C11H10F2O3
C -1.8475 1.9945 1.0107
O 2.8336 0.1671 0.9334
C 1.2250 -1.2263 -0.0748
H 0.4885 -1.3375 -0.8513
H 2.7577 -1.3044 1.7361
F -0.2531 -3.5255 -0.1720
H 0.2916 -3.8034 1.7240
C 1.9793 -0.0005 0.0569
C 0.7248 -3.5514 0.7569
C -2.9988 1.5193 -1.0398
C 1.7543 1.1181 -0.9439
H 2.5327 1.0374 -1.7022
H -3.9757 2.1247 0.7796
C 1.4523 -2.2334 0.7999
H 0.2827 1.7862 0.9858
H -1.7451 0.9375 -2.6950
C -3.0339 1.9025 0.3002
C -1.7923 1.2358 -1.6576
C -0.6038 1.3339 -0.9351
H 1.8756 2.0737 -0.4320
F 1.5966 -4.5288 0.4131
O 0.5328 1.0320 -1.6369
H -3.9160 1.4420 -1.6060
O 2.3220 -2.1916 1.7954
H -1.8595 2.2884 2.0507
C -0.6236 1.7100 0.4037

Structure: O=C(/C=C(\O)C(F)F)COc1ccccc1

17
C5H5F2NO4
O -0.6155 -2.4375 -2.0121
O 2.0889 0.0373 1.7260
H 0.1208 -1.2927 0.8756
C 1.1764 0.5015 0.8668
H 2.8046 0.6786 1.8033
H -2.7063 -0.9574 -0.1663
F 2.7004 2.2324 0.5547
O -1.0307 1.2978 -0.8348
H 1.0742 2.1143 -0.6113
C 1.3737 1.9326 0.4130
C -1.9052 -0.8834 -0.8966
F 0.6992 2.7633 1.2353
C 0.1553 -0.2859 0.4835
H -2.2758 -0.5984 -1.8741
N -1.2950 -2.2337 -1.0190
O -1.4795 -3.0266 -0.1074
C -0.8855 0.1580 -0.4367

Structure: O=C(/C=C(/O)C(F)F)C[N+](=O)[O-]

17
C5H5F2NO4
H 1.6483 1.1235 1.2705
H -0.3637 -0.9397 -0.6261
H -2.0762 2.2821 -0.0425
O -2.2236 0.9001 -2.0730
C 0.1674 -0.2183 -0.0285
C -1.9452 1.2322 0.1940
F 1.5069 -2.3617 -1.0662
F 2.4757 -2.4422 0.8894
O 0.1042 1.8016 1.1760
O -2.9702 -0.6322 -0.7238
C -0.4748 0.9688 0.4767
H 3.1869 -1.3809 -0.6334
H -2.5329 0.9419 1.0602
C 1.4709 -0.4340 0.2747
N -2.4350 0.4396 -0.9625
C 2.2339 -1.6516 -0.1814
O 2.2272 0.3709 0.9958

Structure: O=C(/C=C(\O)C(F)F)C[N+](=O)[O-]